Computed effects of one substituent (isolated molecules, 298.15 K, from a machine-learned potential, ±2 kJ/mol)

Bond dissociation enthalpy

| substituent | molecule | product | bond dissociation enthalpy (kJ/mol) |
| --- | --- | --- | --- |
| nitro | COC(=O)C(N)[N+](=O)[O-] | COC(=O)[C](N)[N+](=O)[O-] + [H] | 342 |
| H | COC(=O)CN | COC(=O)[CH]N + [H] | 338 |
| mercapto | COC(=O)C(N)S | COC(=O)[C](N)S + [H] | 333 |
| ethyl | CCC(N)C(=O)OC | CC[C](N)C(=O)OC + [H] | 333 |
| hydroxy | COC(=O)C(N)O | COC(=O)[C](N)O + [H] | 328 |
| cyclopropyl | COC(=O)C(N)C1CC1 | COC(=O)[C](N)C1CC1 + [H] | 328 |
| formyl | COC(=O)C(N)C=O | COC(=O)[C](N)C=O + [H] | 287 |
| acetamido | COC(=O)C(N)NC(C)=O | COC(=O)[C](N)NC(C)=O + [H] | 341 |
| trifluoromethyl | COC(=O)C(N)C(F)(F)F | COC(=O)[C](N)C(F)(F)F + [H] | 343 |
| phenyl | COC(=O)C(N)c1ccccc1 | COC(=O)[C](N)c1ccccc1 + [H] | 312 |
| hydroxymethyl | COC(=O)C(N)CO | COC(=O)[C](N)CO + [H] | 342 |
| carboxy | COC(=O)C(N)C(=O)O | COC(=O)[C](N)C(=O)O + [H] | 318 |
| tert-butyl | COC(=O)C(N)C(C)(C)C | COC(=O)[C](N)C(C)(C)C + [H] | 340 |
| methoxycarbonyl | COC(=O)C(N)C(=O)OC | COC(=O)[C](N)C(=O)OC + [H] | 316 |
| methyl | COC(=O)C(C)N | COC(=O)[C](C)N + [H] | 331 |
| chloro | COC(=O)C(N)Cl | COC(=O)[C](N)Cl + [H] | 354 |
| acetyl | COC(=O)C(N)C(C)=O | COC(=O)[C](N)C(C)=O + [H] | 295 |
| fluoro | COC(=O)C(N)F | COC(=O)[C](N)F + [H] | 370 |
| methylsulfonyl | COC(=O)C(N)S(C)(=O)=O | COC(=O)[C](N)S(C)(=O)=O + [H] | 343 |
| dimethylamino | COC(=O)C(N)N(C)C | COC(=O)[C](N)N(C)C + [H] | 333 |

| substituent | molecule | product | bond dissociation enthalpy (kJ/mol) |
| --- | --- | --- | --- |
| peroxycarboxy | CC(CCN(C)C)C(=O)OO | C[CH]C(=O)OO + [CH2]CN(C)C | 347 |
| acetamido | CC(=O)NC(C)CCN(C)C | C[CH]NC(C)=O + [CH2]CN(C)C | 357 |
| mercapto | CC(S)CCN(C)C | C[CH]S + [CH2]CN(C)C | 350 |
| hydroxy | CC(O)CCN(C)C | C[CH]O + [CH2]CN(C)C | 375 |
| acetyl | CC(=O)C(C)CCN(C)C | C[CH]C(C)=O + [CH2]CN(C)C | 342 |
| methylthio | CSC(C)CCN(C)C | C[CH]SC + [CH2]CN(C)C | 343 |
| tert-butyl | CC(CCN(C)C)C(C)(C)C | C[CH]C(C)(C)C + [CH2]CN(C)C | 358 |
| trifluoromethyl | CC(CCN(C)C)C(F)(F)F | C[CH]C(F)(F)F + [CH2]CN(C)C | 380 |
| isopropyl | CC(C)C(C)CCN(C)C | C[CH]C(C)C + [CH2]CN(C)C | 361 |
| dimethylamino | CC(CCN(C)C)N(C)C | C[CH]N(C)C + [CH2]CN(C)C | 336 |
| phenyl | CC(CCN(C)C)c1ccccc1 | C[CH]c1ccccc1 + [CH2]CN(C)C | 323 |
| methoxy | COC(C)CCN(C)C | C[CH]OC + [CH2]CN(C)C | 358 |
| benzyl | CC(CCN(C)C)Cc1ccccc1 | C[CH]Cc1ccccc1 + [CH2]CN(C)C | 368 |
| formyl | CC(C=O)CCN(C)C | C[CH]C=O + [CH2]CN(C)C | 333 |
| amino | CC(N)CCN(C)C | C[CH]N + [CH2]CN(C)C | 347 |
| vinyl | C=CC(C)CCN(C)C | C=C[CH]C + [CH2]CN(C)C | 309 |
| methylsulfonyloxy | CC(CCN(C)C)OS(C)(=O)=O | C[CH]OS(C)(=O)=O + [CH2]CN(C)C | 380 |
| methyl | CC(C)CCN(C)C | C[CH]C + [CH2]CN(C)C | 365 |
| ethyl | CCC(C)CCN(C)C | C[CH]CC + [CH2]CN(C)C | 363 |
| aminomethyl | CC(CN)CCN(C)C | C[CH]CN + [CH2]CN(C)C | 368 |

Deprotonation enthalpy

| substituent | molecule | product | deprotonation enthalpy (kJ/mol) |
| --- | --- | --- | --- |
| nitro | CC(C)CNC(=O)C(N)[N+](=O)[O-] | CC(C)C[N-]C(=O)C(N)[N+](=O)[O-] | 1442 |
| ethyl | CCC(N)C(=O)NCC(C)C | CCC(N)C(=O)[N-]CC(C)C | 1491 |
| tert-butyl | CC(C)CNC(=O)C(N)C(C)(C)C | CC(C)C[N-]C(=O)C(N)C(C)(C)C | 1484 |
| acetamido | CC(=O)NC(N)C(=O)NCC(C)C | CC(=O)NC(N)C(=O)[N-]CC(C)C | 1476 |
| phenyl | CC(C)CNC(=O)C(N)c1ccccc1 | CC(C)C[N-]C(=O)C(N)c1ccccc1 | 1481 |
| trifluoromethyl | CC(C)CNC(=O)C(N)C(F)(F)F | CC(C)C[N-]C(=O)C(N)C(F)(F)F | 1454 |
| methoxy | COC(N)C(=O)NCC(C)C | COC(N)C(=O)[N-]CC(C)C | 1485 |
| methyl | CC(C)CNC(=O)C(C)N | CC(C)C[N-]C(=O)C(C)N | 1495 |
| cyclopropyl | CC(C)CNC(=O)C(N)C1CC1 | CC(C)C[N-]C(=O)C(N)C1CC1 | 1491 |
| H | CC(C)CNC(=O)CN | CC(C)C[N-]C(=O)CN | 1495 |
| acetoxy | CC(=O)OC(N)C(=O)NCC(C)C | CC(=O)OC(N)C(=O)[N-]CC(C)C | 1473 |
| vinyl | C=CC(N)C(=O)NCC(C)C | C=CC(N)C(=O)[N-]CC(C)C | 1489 |
| ethynyl | C#CC(N)C(=O)NCC(C)C | C#CC(N)C(=O)[N-]CC(C)C | 1474 |
| amino | CC(C)CNC(=O)C(N)N | CC(C)C[N-]C(=O)C(N)N | 1486 |
| carbamoyl | CC(C)CNC(=O)C(N)C(N)=O | CC(C)C[N-]C(=O)C(N)C(N)=O | 1456 |
| mercapto | CC(C)CNC(=O)C(N)S | CC(C)C[N-]C(=O)C(N)S | 1473 |
| isopropyl | CC(C)CNC(=O)C(N)C(C)C | CC(C)C[N-]C(=O)C(N)C(C)C | 1487 |
| aminomethyl | CC(C)CNC(=O)C(N)CN | CC(C)C[N-]C(=O)C(N)CN | 1489 |
| formyl | CC(C)CNC(=O)C(N)C=O | CC(C)C[N-]C(=O)C(N)C=O | 1479 |
| benzyl | CC(C)CNC(=O)C(N)Cc1ccccc1 | CC(C)C[N-]C(=O)C(N)Cc1ccccc1 | 1483 |